**Interaction energies (computed, isolated molecules, molecules kept rigid in the shapes that they have in contact, zero with the same shapes far apart, from a machine-learned potential, ±0.4 kJ/mol)**

PC[C@@H]1CO1 and C, C···C

distance (Å),interaction energy (kJ/mol)
3.20,-1.7
3.40,-5.9
3.60,-6.8
3.80,-6.3
4.00,-5.3
4.30,-3.8
4.60,-2.7
5.10,-1.4
5.60,-0.8
6.60,-0.3
7.60,-0.1
9.60,0.0

O=C[O-] and C1CCCC1, O···C

distance (Å),interaction energy (kJ/mol)
2.81,-25.9
3.01,-36.3
3.21,-38.8
3.41,-37.3
3.61,-34.1
3.91,-28.3
4.21,-22.9
4.71,-15.8
5.21,-11.0
6.21,-5.6
7.21,-3.1
9.21,-1.4

CN(C)C=S and ClC(Cl)Cl, S···H

distance (Å),interaction energy (kJ/mol)
2.24,-14.8
2.44,-26.5
2.64,-29.1
2.84,-27.6
3.04,-24.4
3.34,-19.1
3.64,-14.5
4.14,-9.0
4.64,-5.7
5.64,-2.5
6.64,-1.3
8.64,-0.4

C#C/C=C/OC and C=C, C···C

distance (Å),interaction energy (kJ/mol)
3.28,-5.0
3.48,-8.9
3.68,-9.9
3.88,-9.4
4.08,-8.3
4.38,-6.4
4.68,-4.7
5.18,-2.8
5.68,-1.6
6.68,-0.6
7.68,-0.3
9.68,-0.1

S=CBr and CN(C)C, H···N

distance (Å),interaction energy (kJ/mol)
1.74,-10.4
1.94,-21.0
2.14,-23.3
2.34,-22.0
2.54,-19.2
2.84,-14.7
3.14,-10.9
3.64,-6.6
4.14,-4.1
5.14,-1.8
6.14,-0.9
8.14,-0.3

CS(C)(=O)=O and NN, S···N

distance (Å),interaction energy (kJ/mol)
3.31,-16.7
3.51,-32.2
3.71,-35.7
3.91,-33.7
4.11,-29.7
4.41,-23.1
4.71,-17.6
5.21,-11.1
5.71,-7.2
6.71,-3.6
7.71,-2.0
9.71,-0.8